**Reaction enthalpies from bond strengths (computed, isolated molecules, 298.15 K, bond dissociation enthalpies in kJ/mol, ±1.9 kJ/mol)**

CC(=O)CNCF + N -> NNCF + CC(C)=O: ΔH 99.7 kJ/mol
  broken: N-C in CC(=O)CNCF 337.3, N-H in N 448.6
  formed: N-N in NNCF 283.0, C-H in CC(C)=O 403.2

CC(=O)CNCOC(C)=O + C -> CNCOC(C)=O + CC(C)=O: ΔH 10.9 kJ/mol
  broken: N-C in CC(=O)CNCOC(C)=O 335.7, C-H in C 438.0
  formed: N-C in CNCOC(C)=O 359.6, C-H in CC(C)=O 403.2

CC(=O)CNCS + Br -> SCBr + CC(=O)CN: ΔH 14.0 kJ/mol
  broken: C-N in CC(=O)CNCS 329.7, Br-H in Br 364.7
  formed: C-Br in SCBr 260.7, N-H in CC(=O)CN 419.7